Reaction enthalpies from bond strengths, calculated (isolated molecules, 298.15 K, bond dissociation enthalpies in kJ/mol, ±2 kJ/mol)

CC(=O)Oc1cccc(C(=O)O)n1 + Cl → CC(=O)Cl + O=C(O)c1cccc(O)n1
Broken: C-O in CC(=O)Oc1cccc(C(=O)O)n1 338, Cl-H in Cl 431
Formed: C-Cl in CC(=O)Cl 352, O-H in O=C(O)c1cccc(O)n1 405
ΔH = 769 - 757 = 12 kJ/mol

CC(=O)Oc1cccc(C(C)=O)n1 + F → CF + CC(=O)Oc1cccc(C=O)n1
Broken: C-C in CC(=O)Oc1cccc(C(C)=O)n1 372, F-H in F 570
Formed: C-F in CF 461, C-H in CC(=O)Oc1cccc(C=O)n1 391
ΔH = 942 - 852 = 90 kJ/mol

CC(=O)Oc1cccc(C(C)C)n1 + S → CC(=O)Oc1cccc(S)n1 + CCC
Broken: C-C in CC(=O)Oc1cccc(C(C)C)n1 416, S-H in S 380
Formed: C-S in CC(=O)Oc1cccc(S)n1 358, C-H in CCC 412
ΔH = 796 - 770 = 26 kJ/mol

CC(=O)Oc1cccc(Cc2ccccc2)n1 + S → CC(=O)OS + c1ccc(Cc2ccccn2)cc1
Broken: O-C in CC(=O)Oc1cccc(Cc2ccccc2)n1 414, S-H in S 380
Formed: O-S in CC(=O)OS 255, C-H in c1ccc(Cc2ccccn2)cc1 448
ΔH = 794 - 703 = 91 kJ/mol